Enthalpies of isomers, calculated (isolated molecules, 298.15 K):

C19H27NOS (±0.3 kcal/mol):

isomer	relative enthalpy (kcal/mol)
N#C[C@@H]1CC[C@H](OC#C[C@H]2CC[C@@H]3CCCS[C@H]3CC2)CC1	3.2
N#C[C@@H]1CC[C@H](OC#C[C@H]2CC[C@@H]3CCCS[C@@H]3CC2)CC1	1.2
N#C[C@@H]1CC[C@H](OC#C[C@H]2CC[C@H]3CCCS[C@@H]3CC2)CC1	0.0
N#C[C@@H]1CC[C@H](OC#C[C@H]2CC[C@H]3CCCS[C@H]3CC2)CC1	0.0

C13H20N4O2S2 (±0.3 kcal/mol):

isomer	relative enthalpy (kcal/mol)
C=C[C@H]1CNCC[C@H](NC(=O)c2ncno2)[C@H]1SCSC	6.3
C=C[C@H]1CNCC[C@H](NC(=O)c2ncno2)[C@@H]1SCSC	2.5
C=C[C@H]1CNCC[C@@H](NC(=O)c2ncno2)[C@@H]1SCSC	3.2
C=C[C@H]1CNCC[C@@H](NC(=O)c2ncno2)[C@H]1SCSC	0.0

C10H16O (±0.2 kcal/mol):

isomer	relative enthalpy (kcal/mol)
C=CCOC/C=C/C1CCC1	0.0
C=CCOC/C=C\C1CCC1	1.2

C7H10F2OS (±0.5 kcal/mol):

isomer	relative enthalpy (kcal/mol)
C[S@](=O)[C@@H]1CCC=C1C(F)F	18.8
O=C(CC(F)F)SCC1CC1	9.2
C=C(C)CC(=O)SCC(F)F	0.0
C=C[C@H](O/C=C/C(F)F)SC	31.6
O=C(CC1CC1)SCC(F)F	9.0
C=C[C@H](S)OC/C=C/C(F)F	33.8
C=C(C)COC(=S)CC(F)F	13.5

C13H18N4OS (±0.3 kcal/mol):

isomer	relative enthalpy (kcal/mol)
Oc1cccc(/N=N/[C@H]2NCC[C@H]3SCCC[C@@H]23)n1	0.3
Oc1cccc(/N=N/[C@H]2NCC[C@@H]3SCCC[C@H]23)n1	1.8
Oc1cccc(/N=N/[C@H]2NCC[C@@H]3SCCC[C@@H]23)n1	1.3
Oc1cccc(/N=N/[C@H]2NCC[C@H]3SCCC[C@H]23)n1	0.0

C8H17OP (±0.2 kcal/mol):

isomer	relative enthalpy (kcal/mol)
C[C@H]1C[C@]1(CCO)P(C)C	0.0
C[C@H]1C[C@@]1(CCO)P(C)C	1.1

C9H11F3O (±0.2 kcal/mol):

isomer	relative enthalpy (kcal/mol)
CC/C=C/C=C/C=C\OC(F)(F)F	0.0
CC/C=C/C=C/C=C/OC(F)(F)F	0.4
CC/C=C/C=C\C=C/OC(F)(F)F	1.4
CC/C=C/C=C\C=C\OC(F)(F)F	1.7

C19H32N2 (±0.3 kcal/mol):

isomer	relative enthalpy (kcal/mol)
CN[C@@H]1C[C@H](C#C[C@H]2CC[C@@H]3C[C@H](N(C)C)CC[C@@H]3C2)C1	0.0
CN[C@@H]1C[C@H](C#C[C@H]2CC[C@H]3C[C@@H](N(C)C)CC[C@H]3C2)C1	5.7
CN[C@@H]1C[C@H](C#C[C@H]2CC[C@@H]3C[C@@H](N(C)C)CC[C@@H]3C2)C1	6.4
CN[C@@H]1C[C@H](C#C[C@H]2CC[C@H]3C[C@H](N(C)C)CC[C@H]3C2)C1	6.4